Enthalpies of isomers of C11H15N5O2S2, calculated (gas phase, 298.15 K, machine-learned potential, ±0.013 eV):

isomer: relative enthalpy (eV)
O=C(CC(=O)N[C@@H]1C[C@@H](NCS)S1)Nc1ccnnc1: 0.025
O=C(CC(=O)N[C@@H]1C[C@H](NCS)S1)Nc1ccnnc1: 0.000